Proton affinities (computed, gas phase, 298.15 K, ±0.02 eV):

N#CC(NC(=O)c1ccccc1)C(F)(F)F

ion formed: atom; proton affinity (eV)
N#CC(NC(=[OH+])c1ccccc1)C(F)(F)F: O; 8.705

Cc1cccc2c1CCC(C(=O)C(N)=O)(N(C)C)C2

Cc1cccc2c1CCC(C(=O)C(N)=O)([NH+](C)C)C2: N; 10.389

NCc1cncc(Br)c1

NCc1c[nH+]cc(Br)c1: N; 9.687
[NH3+]Cc1cncc(Br)c1: N; 9.211

OB(O)C1C=CC=CC=C1

OB([OH2+])C1C=CC=CC=C1: O; 8.258

C=CCCC(C)OC(=O)CC(F)(F)F

C=CCCC(C)OC(=[OH+])CC(F)(F)F: O; 8.496
C=CCCC(C)[OH+]C(=O)CC(F)(F)F: O; 7.896

FCC=CS

FCC=C[SH2+]: S; 8.053

C=CC(O)C(=O)OCC(C)=O

C=CC(O)C(=[OH+])OCC(C)=O: O; 8.860
C=CC(O)C(=O)OCC(C)=[OH+]: O; 8.769
C=CC(O)C(=O)[OH+]CC(C)=O: O; 8.200

benzoic acid (O=C(O)c1ccccc1)

OC(=[OH+])c1ccccc1: O; 8.536